Reaction enthalpies from bond strengths, computed (isolated molecules, 298.15 K, bond dissociation enthalpies in kcal/mol, machine-learned potential, ±0.5 kcal/mol)

C=CCCC(F)C=O + Cl (hydrogen chloride) -> O=CC(F)CCl + C=CC (propene); broken C-C in C=CCCC(F)C=O 76.3, Cl-H in Cl (hydrogen chloride) 103.0; formed C-Cl in O=CC(F)CCl 82.9, C-H in C=CC (propene) 87.4; ΔH 179.3 - 170.3 = 9.0 kcal/mol